Calculated positions (Å), relaxed positions (Å), forces (eV/Å, ±0.009) and work on the way back, half of force times distance (eV), distorted molecules. Atoms in the order of the SMILES, hydrogens last

## NC(=O)N1CCCO1

{"atoms": ["N", "C", "O", "N", "C", "C", "C", "O", "H", "H", "H", "H", "H", "H", "H", "H"],
 "positions": [[2.23, 0.73, 0.22], [0.99, 1.26, 0.06], [0.8, 2.24, -0.58], [0.0, 0.65, 0.79], [-1.34, 0.55, 0.12], [-1.49, -0.79, -0.58], [-0.2, -1.52, -0.08], [0.32, -0.72, 1.08], [2.98, 1.24, -0.02], [2.37, -0.01, 0.96], [-2.14, 0.75, 0.92], [-1.32, 1.4, -0.6], [-1.53, -0.74, -1.56], [-2.33, -1.34, -0.07], [0.65, -1.41, -0.79], [-0.29, -2.44, 0.27]],
 "relaxed_positions": [[2.26, 0.68, 0.21], [1.03, 1.26, 0.06], [0.83, 2.27, -0.59], [0.0, 0.63, 0.76], [-1.32, 0.62, 0.13], [-1.44, -0.79, -0.5], [-0.15, -1.47, -0.06], [0.28, -0.72, 1.09], [3.04, 1.26, -0.04], [2.37, 0.0, 0.93], [-2.08, 0.77, 0.89], [-1.35, 1.43, -0.59], [-1.51, -0.74, -1.59], [-2.31, -1.31, -0.12], [0.63, -1.4, -0.83], [-0.26, -2.5, 0.26]],
 "forces": [[-2.19, -3.88, 2.46], [1.82, -1.13, 0.97], [-0.82, 2.46, -1.77], [-2.2, -2.44, -0.16], [-0.28, 2.7, 0.75], [0.65, -1.79, 6.52], [1.96, 5.3, -1.26], [-0.94, -0.29, -0.28], [2.71, 2.17, -1.05], [-0.35, 1.28, -1.35], [1.23, -0.42, -1.24], [-0.39, -0.53, 0.56], [-0.42, 0.15, -4.22], [0.57, 0.64, -1.15], [-0.81, -0.47, -0.02], [-0.52, -3.73, 1.25]],
 "work": [[0.05], [0.04], [0.03], [0.03], [0.1], [0.28], [0.17], [0.02], [0.11], [0.03], [0.05], [0.0], [0.06], [0.04], [0.01], [0.1]]}

Sum of the work: 1.11 eV. Energy above the relaxed shape: 1.03 eV

## CCCCCc1ccc(C)cc1

{"atoms": ["C", "C", "C", "C", "C", "C", "C", "C", "C", "C", "C", "C", "H", "H", "H", "H", "H", "H", "H", "H", "H", "H", "H", "H", "H", "H", "H", "H", "H", "H"],
 "positions": [[0.49, 2.81, 2.98], [-0.85, 2.24, 2.38], [-0.7, 0.82, 1.82], [-1.97, 0.28, 1.0], [-1.66, -1.09, 0.41], [-0.71, -1.24, -0.65], [-0.79, -0.82, -1.75], [0.12, -0.83, -2.7], [1.47, -1.43, -2.58], [2.54, -1.31, -3.49], [1.55, -1.77, -1.16], [0.61, -1.72, -0.24], [1.25, 2.82, 2.41], [0.21, 3.74, 3.47], [0.71, 2.16, 3.85], [-1.75, 2.37, 3.03], [-1.04, 2.87, 1.41], [0.2, 0.73, 1.07], [-0.48, 0.21, 2.64], [-2.82, 0.37, 1.61], [-2.11, 1.15, 0.22], [-2.63, -1.36, 0.15], [-1.53, -1.63, 1.39], [-1.76, -0.29, -2.1], [-0.11, -0.39, -3.8], [3.24, -0.5, -3.35], [2.13, -1.47, -4.49], [3.09, -2.35, -3.24], [2.38, -2.32, -0.74], [0.74, -2.13, 0.93]],
 "relaxed_positions": [[0.38, 2.77, 3.05], [-0.84, 2.28, 2.29], [-0.68, 0.86, 1.76], [-1.9, 0.37, 1.01], [-1.75, -1.06, 0.48], [-0.65, -1.19, -0.54], [-0.82, -0.7, -1.83], [0.19, -0.78, -2.77], [1.42, -1.36, -2.45], [2.53, -1.42, -3.46], [1.59, -1.86, -1.16], [0.57, -1.77, -0.22], [1.26, 2.76, 2.4], [0.25, 3.78, 3.42], [0.59, 2.12, 3.9], [-1.72, 2.33, 2.94], [-1.05, 2.95, 1.45], [0.19, 0.82, 1.11], [-0.47, 0.19, 2.6], [-2.78, 0.41, 1.67], [-2.11, 1.04, 0.17], [-2.69, -1.39, 0.04], [-1.54, -1.73, 1.32], [-1.77, -0.25, -2.11], [0.03, -0.4, -3.77], [3.16, -0.52, -3.41], [2.14, -1.48, -4.48], [3.18, -2.28, -3.29], [2.53, -2.32, -0.9], [0.73, -2.17, 0.77]],
 "forces": [[-7.32, -1.44, 5.78], [0.71, 1.44, -2.93], [-0.3, 0.61, -2.5], [3.66, 3.66, -1.33], [-2.41, 0.71, 3.84], [4.37, -5.13, 14.74], [-6.65, 6.69, -12.6], [5.81, -0.34, -7.14], [-6.19, 2.7, 5.23], [2.34, -4.12, -0.86], [3.45, -1.69, -1.92], [-3.44, -0.73, 3.73], [5.18, 0.39, -4.43], [0.5, 0.41, -0.43], [0.21, 0.14, -0.43], [0.9, -0.24, -0.29], [-0.03, -0.69, 1.74], [-1.41, 0.41, 1.47], [0.33, -1.52, 1.22], [-1.19, -0.59, 0.78], [0.08, -1.76, 0.9], [-1.73, -1.19, -1.2], [0.72, -0.34, -1.32], [1.33, -0.98, 0.77], [0.28, -0.92, 2.67], [-0.23, 0.08, -0.15], [0.53, 0.59, -0.18], [-0.41, 2.36, -0.97], [1.01, 0.27, -0.63], [-0.12, 1.21, -3.56]],
 "work": [[0.63], [0.16], [0.08], [0.29], [0.25], [0.81], [1.01], [0.44], [0.59], [0.2], [0.15], [0.12], [0.04], [0.03], [-0.03], [0.03], [0.01], [0.05], [-0.01], [-0.01], [0.07], [0.14], [0.06], [-0.03], [0.06], [0.01], [0.0], [0.09], [0.13], [0.26]]}

Sum of the work: 5.65 eV. Energy above the relaxed shape: 5.29 eV